**Effects of one substituent, computed (isolated molecules, 298.15 K, ±0.5 kcal/mol)**

Bond dissociation enthalpy

{"substituent": "ethynyl", "molecule": "C#CCOCc1ccc(C(F)(F)F)cc1", "product": "C#C[CH]OCc1ccc(C(F)(F)F)cc1 + [H]", "bond_dissociation_enthalpy_kcal_per_mol": 86.2}
{"substituent": "2-oxopropyl", "molecule": "CC(=O)CCOCc1ccc(C(F)(F)F)cc1", "product": "CC(=O)C[CH]OCc1ccc(C(F)(F)F)cc1 + [H]", "bond_dissociation_enthalpy_kcal_per_mol": 95.7}
{"substituent": "chloro", "molecule": "FC(F)(F)c1ccc(COCCl)cc1", "product": "FC(F)(F)c1ccc(CO[CH]Cl)cc1 + [H]", "bond_dissociation_enthalpy_kcal_per_mol": 97.5}
{"substituent": "cyclobutyl", "molecule": "FC(F)(F)c1ccc(COCC2CCC2)cc1", "product": "FC(F)(F)c1ccc(CO[CH]C2CCC2)cc1 + [H]", "bond_dissociation_enthalpy_kcal_per_mol": 94.4}
{"substituent": "H", "molecule": "COCc1ccc(C(F)(F)F)cc1", "product": "[CH2]OCc1ccc(C(F)(F)F)cc1 + [H]", "bond_dissociation_enthalpy_kcal_per_mol": 96.8}
{"substituent": "cyanomethyl", "molecule": "N#CCCOCc1ccc(C(F)(F)F)cc1", "product": "N#CC[CH]OCc1ccc(C(F)(F)F)cc1 + [H]", "bond_dissociation_enthalpy_kcal_per_mol": 97.0}

{"substituent": "ethynyl", "molecule": "C#CC(N)C(=O)NCC=C", "product": "C#CC([NH])C(=O)NCC=C + [H]", "bond_dissociation_enthalpy_kcal_per_mol": 101.7}
{"substituent": "bromo", "molecule": "C=CCNC(=O)C(N)Br", "product": "C=CCNC(=O)C([NH])Br + [H]", "bond_dissociation_enthalpy_kcal_per_mol": 103.9}
{"substituent": "phenyl", "molecule": "C=CCNC(=O)C(N)c1ccccc1", "product": "C=CCNC(=O)C([NH])c1ccccc1 + [H]", "bond_dissociation_enthalpy_kcal_per_mol": 101.5}
{"substituent": "amino", "molecule": "C=CCNC(=O)C(N)N", "product": "C=CCNC(=O)C([NH])N + [H]", "bond_dissociation_enthalpy_kcal_per_mol": 100.6}
{"substituent": "ethyl", "molecule": "C=CCNC(=O)C(N)CC", "product": "C=CCNC(=O)C([NH])CC + [H]", "bond_dissociation_enthalpy_kcal_per_mol": 100.1}
{"substituent": "dimethylamino", "molecule": "C=CCNC(=O)C(N)N(C)C", "product": "C=CCNC(=O)C([NH])N(C)C + [H]", "bond_dissociation_enthalpy_kcal_per_mol": 100.5}
{"substituent": "methoxycarbonyl", "molecule": "C=CCNC(=O)C(N)C(=O)OC", "product": "C=CCNC(=O)C([NH])C(=O)OC + [H]", "bond_dissociation_enthalpy_kcal_per_mol": 101.9}
{"substituent": "acetamido", "molecule": "C=CCNC(=O)C(N)NC(C)=O", "product": "C=CCNC(=O)C([NH])NC(C)=O + [H]", "bond_dissociation_enthalpy_kcal_per_mol": 104.2}

Proton affinity

{"substituent": "chloromethyl", "molecule": "O=C1C=CC=CC1CCl", "product": "[OH+]=C1C=CC=CC1CCl", "proton_affinity_kcal_per_mol": 207.7}
{"substituent": "nitro", "molecule": "O=C1C=CC=CC1[N+](=O)[O-]", "product": "O=[N+]([O-])C1C=CC=CC1=[OH+]", "proton_affinity_kcal_per_mol": 199.7}
{"substituent": "ethynyl", "molecule": "C#CC1C=CC=CC1=O", "product": "C#CC1C=CC=CC1=[OH+]", "proton_affinity_kcal_per_mol": 208.8}
{"substituent": "methyl", "molecule": "CC1C=CC=CC1=O", "product": "CC1C=CC=CC1=[OH+]", "proton_affinity_kcal_per_mol": 210.3}
{"substituent": "2-furyl", "molecule": "O=C1C=CC=CC1c1ccco1", "product": "[OH+]=C1C=CC=CC1c1ccco1", "proton_affinity_kcal_per_mol": 214.0}
{"substituent": "amino", "molecule": "NC1C=CC=CC1=O", "product": "NC1C=CC=CC1=[OH+]", "proton_affinity_kcal_per_mol": 213.1}
{"substituent": "4-fluorophenyl", "molecule": "O=C1C=CC=CC1c1ccc(F)cc1", "product": "[OH+]=C1C=CC=CC1c1ccc(F)cc1", "proton_affinity_kcal_per_mol": 211.9}
{"substituent": "tert-butyl", "molecule": "CC(C)(C)C1C=CC=CC1=O", "product": "CC(C)(C)C1C=CC=CC1=[OH+]", "proton_affinity_kcal_per_mol": 212.2}